# Deprotonation enthalpies (computed, gas phase, 298.15 K, from a machine-learned potential, ±0.4 kcal/mol)

## C#CCNCO

ion formed: atom | deprotonation enthalpy (kcal/mol)
C#CCNC[O-]: O | 367.7
[C-]#CCNCO: C | 368.0
C#CC[N-]CO: N | 376.7

## C#CCNCOC

[C-]#CCNCOC: C | 375.2
C#CC[N-]COC: N | 376.2